Electron affinities of radicals, calculated (isolated molecules, 298.15 K, ±0.02 eV):

radical: anion | electron affinity (eV)
N#C[CH]c1cc(CO)on1: N#C[CH-]c1cc(CO)on1 | 2.399
N#CCc1cc(C[O])on1: N#CCc1cc(C[O-])on1 | 2.698
N#C[CH]c1cc(C(=O)O)no1: N#C[CH-]c1cc(C(=O)O)no1 | 2.965
N#CCc1cc(C([O])=O)no1: N#CCc1cc(C(=O)[O-])no1 | 4.113